# Computed conformers (isolated molecules, atoms numbered as in the SMILES, hydrogens last, ±0.1 kcal/mol)

## C=C[C@H](S/C=C/c1ccc(N)cc1)C(F)(F)F

conformer: shape | ΔE (kcal/mol)
1: C1-C2-C3-S4 -115°; C2-C3-S4-C5 -49°; C3-S4-C5-C6 130°; C5-C6-C7-C8 173°; C9-C10-N11-H26 157° | 0.00
2: C1-C2-C3-S4 -121°; C2-C3-S4-C5 154°; C3-S4-C5-C6 -131°; C5-C6-C7-C8 11°; C9-C10-N11-H26 156° | 0.28
3: C1-C2-C3-S4 -120°; C2-C3-S4-C5 158°; C3-S4-C5-C6 -131°; C5-C6-C7-C8 -167°; C9-C10-N11-H26 156° | 0.31
4: C1-C2-C3-S4 -109°; C2-C3-S4-C5 74°; C3-S4-C5-C6 -134°; C5-C6-C7-C8 10°; C9-C10-N11-H26 26° | 0.33
5: C1-C2-C3-S4 -105°; C2-C3-S4-C5 -40°; C3-S4-C5-C6 -125°; C5-C6-C7-C8 14°; C9-C10-N11-H26 25° | 0.74

## C=C[C@H](S/C=C\c1ccc(N)cc1)C(F)(F)F

1: C1-C2-C3-S4 -116°; C2-C3-S4-C5 68°; C3-S4-C5-C6 -165°; C5-C6-C7-C8 -25°; C9-C10-N11-H26 27° | 0.00
2: C1-C2-C3-S4 -117°; C2-C3-S4-C5 69°; C3-S4-C5-C6 -162°; C5-C6-C7-C8 158°; C9-C10-N11-H26 26° | 0.02
3: C1-C2-C3-S4 -112°; C2-C3-S4-C5 66°; C3-S4-C5-C6 51°; C5-C6-C7-C8 -151°; C9-C10-N11-H26 158° | 0.25
4: C1-C2-C3-S4 -121°; C2-C3-S4-C5 157°; C3-S4-C5-C6 -56°; C5-C6-C7-C8 -24°; C9-C10-N11-H26 -158° | 0.34
5: C1-C2-C3-S4 -17°; C2-C3-S4-C5 149°; C3-S4-C5-C6 -161°; C5-C6-C7-C8 -27°; C9-C10-N11-H26 27° | 0.61

## C=C[C@H](S/C=C/c1ccc(N)cc1)[C@H]1CO1

1: C1-C2-C3-S4 124°; C2-C3-S4-C5 -60°; C3-S4-C5-C6 -138°; C5-C6-C7-C8 -163°; C9-C10-N11-H25 -26° | 0.00
2: C1-C2-C3-S4 -111°; C2-C3-S4-C5 69°; C3-S4-C5-C6 140°; C5-C6-C7-C8 -12°; C9-C10-N11-H25 -26° | 0.58
3: C1-C2-C3-S4 -115°; C2-C3-S4-C5 62°; C3-S4-C5-C6 144°; C5-C6-C7-C8 -178°; C9-C10-N11-H25 -26° | 0.61
4: C1-C2-C3-S4 108°; C2-C3-S4-C5 155°; C3-S4-C5-C6 -139°; C5-C6-C7-C8 9°; C9-C10-N11-H25 157° | 0.86

## C=C[C@H](S/C=C\c1ccc(N)cc1)[C@H]1CO1

1: C1-C2-C3-S4 127°; C2-C3-S4-C5 -60°; C3-S4-C5-C6 -160°; C5-C6-C7-C8 -21°; C9-C10-N11-H25 -27° | 0.00
2: C1-C2-C3-S4 126°; C2-C3-S4-C5 -58°; C3-S4-C5-C6 -162°; C5-C6-C7-C8 -17°; C9-C10-N11-H25 26° | 0.02
3: C1-C2-C3-S4 -120°; C2-C3-S4-C5 59°; C3-S4-C5-C6 -175°; C5-C6-C7-C8 166°; C9-C10-N11-H25 156° | 0.54
4: C1-C2-C3-S4 -117°; C2-C3-S4-C5 -73°; C3-S4-C5-C6 -168°; C5-C6-C7-C8 -22°; C9-C10-N11-H25 156° | 0.98
5: C1-C2-C3-S4 125°; C2-C3-S4-C5 -62°; C3-S4-C5-C6 -96°; C5-C6-C7-C8 -34°; C9-C10-N11-H25 -157° | 1.89

## C=C[C@H](S/C=C\c1ccc(N)cc1)[C@@H]1CO1

1: C1-C2-C3-S4 -113°; C2-C3-S4-C5 -177°; C3-S4-C5-C6 165°; C5-C6-C7-C8 -157°; C9-C10-N11-H25 157° | 0.00
2: C1-C2-C3-S4 122°; C2-C3-S4-C5 168°; C3-S4-C5-C6 166°; C5-C6-C7-C8 22°; C9-C10-N11-H25 26° | 0.10
3: C1-C2-C3-S4 -119°; C2-C3-S4-C5 62°; C3-S4-C5-C6 -167°; C5-C6-C7-C8 160°; C9-C10-N11-H25 26° | 0.19
4: C1-C2-C3-S4 0°; C2-C3-S4-C5 74°; C3-S4-C5-C6 -158°; C5-C6-C7-C8 -23°; C9-C10-N11-H25 26° | 0.20
5: C1-C2-C3-S4 1°; C2-C3-S4-C5 76°; C3-S4-C5-C6 165°; C5-C6-C7-C8 -159°; C9-C10-N11-H25 27° | 0.30

## C=C[C@H](S/C=C/c1ccc(N)cc1)c1ccco1

1: C1-C2-C3-S4 -111°; C2-C3-S4-C5 65°; C3-S4-C5-C6 138°; C5-C6-C7-C8 167°; C9-C10-N11-H27 156° | 0.00
2: C1-C2-C3-S4 -118°; C2-C3-S4-C5 -72°; C3-S4-C5-C6 137°; C5-C6-C7-C8 167°; C9-C10-N11-H27 156° | 0.01
3: C1-C2-C3-S4 112°; C2-C3-S4-C5 168°; C3-S4-C5-C6 -140°; C5-C6-C7-C8 15°; C9-C10-N11-H27 -158° | 0.12
4: C1-C2-C3-S4 -111°; C2-C3-S4-C5 -176°; C3-S4-C5-C6 -138°; C5-C6-C7-C8 -171°; C9-C10-N11-H27 25° | 0.23
5: C1-C2-C3-S4 128°; C2-C3-S4-C5 -52°; C3-S4-C5-C6 145°; C5-C6-C7-C8 -178°; C9-C10-N11-H27 156° | 0.48